## Calculated geometry of NCc1ncc(/C=N/c2ccccc2)c(Br)n1, C12H11BrN4 (gas phase, Å, at the energy minimum)

Rotational constants (GHz): 0.709, 0.169, 0.139

28
NCc1ncc(/C=N/c2ccccc2)c(Br)n1
N -0.70 -4.82 -3.51
C -1.44 -4.33 -2.37
C -0.92 -3.07 -1.71
N -1.74 -2.46 -0.84
C -1.28 -1.36 -0.27
C -0.00 -0.84 -0.51
C 0.45 0.40 0.13
N -0.32 1.02 0.94
C 0.17 2.19 1.55
C 1.49 2.32 2.00
C 1.90 3.50 2.60
C 1.02 4.56 2.75
C -0.30 4.43 2.31
C -0.73 3.25 1.73
C 0.76 -1.58 -1.41
Br 2.52 -1.07 -1.86
N 0.32 -2.68 -2.01
H -0.72 -4.13 -4.25
H 0.27 -4.93 -3.26
H -2.48 -4.14 -2.65
H -1.48 -5.10 -1.60
H -1.92 -0.85 0.43
H 1.44 0.77 -0.14
H 2.17 1.48 1.92
H 2.92 3.59 2.97
H 1.34 5.48 3.22
H -0.99 5.25 2.44
H -1.75 3.12 1.40